## Enthalpies of homolysis, computed (isolated molecules, 298.15 K, from a machine-learned potential, ±1.9 kJ/mol)

### CSCC(=O)NCN

| bond | radicals formed | enthalpy of homolysis (kJ/mol) |
| --- | --- | --- |
| C-S | C[S] + [CH2]C(=O)NCN | 296.3 |
| C-S | methyl radical ([CH3]) + NCNC(=O)C[S] | 311.7 |
| C-C | [CH2]SC + NCN[C]=O | 340.6 |
| C-N | [CH2]NC(=O)CSC + amino radical ([NH2]) | 345.8 |
| C-H | CS[CH]C(=O)NCN + hydrogen atom ([H]) | 382.4 |
| C-H | CSCC(=O)N[CH]N + hydrogen atom ([H]) | 390.5 |
| C-N | CSCC([NH])=O + [CH2]N | 392.7 |
| C-H | [CH2]SCC(=O)NCN + hydrogen atom ([H]) | 396.4 |
| C-N | CSC[C]=O + [NH]CN | 412.7 |
| N-H | CSCC(=O)NC[NH] + hydrogen atom ([H]) | 430.5 |
| N-H | CSCC(=O)[N]CN + hydrogen atom ([H]) | 458.0 |

### C=Cc1cccnc1N

| bond | radicals formed | enthalpy of homolysis (kJ/mol) |
| --- | --- | --- |
| N-H | C=Cc1cccnc1[NH] + hydrogen atom ([H]) | 390.8 |
| C-H | C=[C]c1cccnc1N + hydrogen atom ([H]) | 421.7 |
| C-N | C=Cc1[c]nccc1 + amino radical ([NH2]) | 434.5 |
| C-H | C=Cc1cc[c]nc1N + hydrogen atom ([H]) | 450.8 |
| C-H | [CH]=Cc1cccnc1N + hydrogen atom ([H]) | 466.7 |
| C-H | C=Cc1[c]ccnc1N + hydrogen atom ([H]) | 469.7 |
| C-H | C=Cc1c[c]cnc1N + hydrogen atom ([H]) | 478.3 |
| C-C | vinyl radical ([CH]=C) + Nc1[c]cccn1 | 484.9 |

### OCC=CC1CO1

| bond | radicals formed | enthalpy of homolysis (kJ/mol) |
| --- | --- | --- |
| C-H | O[CH]C=CC1CO1 + hydrogen atom ([H]) | 320.0 |
| C-O | hydroxyl radical ([OH]) + [CH2]C=CC1CO1 | 328.6 |
| C-H | OCC=C[C]1CO1 + hydrogen atom ([H]) | 392.1 |
| C-C | [CH2]O + [CH]=CC1CO1 | 414.1 |
| C-H | OCC=CC1[CH]O1 + hydrogen atom ([H]) | 432.3 |
| O-H | [O]CC=CC1CO1 + hydrogen atom ([H]) | 442.3 |
| C-C | [CH]=CCO + [CH]1CO1 | 453.0 |
| C-H | OCC=[C]C1CO1 + hydrogen atom ([H]) | 453.6 |
| C-H | OC[C]=CC1CO1 + hydrogen atom ([H]) | 456.6 |